Computed proton affinities (isolated molecules, 298.15 K, from a machine-learned potential, ±0.5 kcal/mol)

C=CCC=Cc1cccc(NC(C)=O)c1:

ion formed	atom	proton affinity (kcal/mol)
C=CCC=Cc1cccc(NC(C)=[OH+])c1	O	216.8

COc1coc(S(N)(=O)=O)c1:

ion formed	atom	proton affinity (kcal/mol)
COc1coc(S(N)(=O)=[OH+])c1	O	192.2
C[OH+]c1coc(S(N)(=O)=O)c1	O	177.0

C1=CC(Oc2ccccc2)C=CO1:

ion formed	atom	proton affinity (kcal/mol)
C1=CC(Oc2ccccc2)C=C[OH+]1	O	176.2

COC(=O)c1ccc(F)nn1:

ion formed	atom	proton affinity (kcal/mol)
COC(=O)c1ccc(F)n[nH+]1	N	214.6
COC(=O)c1ccc(F)[nH+]n1	N	207.9
COC(=[OH+])c1ccc(F)nn1	O	201.7

CC(=O)Oc1coc(C=O)n1:

ion formed	atom	proton affinity (kcal/mol)
CC(=O)Oc1coc(C=O)[nH+]1	N	205.7
CC(=[OH+])Oc1coc(C=O)n1	O	196.5
CC(=O)Oc1coc(C=[OH+])n1	O	195.0

CSCOC(=O)C(O)S:

ion formed	atom	proton affinity (kcal/mol)
CSCOC(=[OH+])C(O)S	O	201.0
C[SH+]COC(=O)C(O)S	S	193.7
CSCOC(=O)C(O)[SH2+]	S	190.7